Bonds broken and formed (computed, gas phase, 298.15 K, bond dissociation enthalpies in kJ/mol, ±2 kJ/mol)

NC(=O)C1C=CC=CC1=O + water, O -> hydroxylamine, NO + O=CC1C=CC=CC1=O; broken N-C in NC(=O)C1C=CC=CC1=O 431.1, O-H in water, O 496.4; formed N-O in hydroxylamine, NO 265.9, C-H in O=CC1C=CC=CC1=O 381.6; ΔH 927.5 - 647.5 = 280.0 kJ/mol